## Electron affinities of radicals, computed (gas phase, 298.15 K, ±0.5 kcal/mol)

radical: anion; electron affinity (kcal/mol)
- NCCOC(=O)[C](N)C(=O)O: NCCOC(=O)[C-](N)C(=O)O; 55.6
- NCCOC(=O)C(N)C([O])=O: NCCOC(=O)C(N)C(=O)[O-]; 97.6
- [NH]CCOC(=O)C(N)C(F)(F)F: [NH-]CCOC(=O)C(N)C(F)(F)F; 29.5
- NCCOC(=O)[C](N)C(F)(F)F: NCCOC(=O)[C-](N)C(F)(F)F; 43.4
- [NH]C(C(=O)OCCN)C(F)(F)F: [NH-]C(C(=O)OCCN)C(F)(F)F; 50.1
- NCCOC(=O)[C](N)C(N)=O: NCCOC(=O)[C-](N)C(N)=O; 40.5
- [NH]C(C(N)=O)C(=O)OCCN: [NH-]C(C(N)=O)C(=O)OCCN; 47.5
- [NH]C(=O)C(N)C(=O)OCCN: [NH-]C(=O)C(N)C(=O)OCCN; 82.9
- [NH]CCOC(=O)C(N)C1CC1: [NH-]CCOC(=O)C(N)C1CC1; 27.3
- NCCOC(=O)[C](N)C1CC1: NCCOC(=O)[C-](N)C1CC1; 26.4
- [NH]C(C(=O)OCCN)C1CC1: [NH-]C(C(=O)OCCN)C1CC1; 29.1
- NCCOC(=O)[C](N)CO: NCCOC(=O)[C-](N)CO; 32.6
- [NH]C(CO)C(=O)OCCN: [NH-]C(CO)C(=O)OCCN; 39.7
- NCCOC(=O)C(N)C[O]: NCCOC(=O)C(N)C[O-]; 62.4
- [NH]CCOC(=O)C(N)Cc1ccccc1: [NH-]CCOC(=O)C(N)Cc1ccccc1; 27.4
- NCCOC(=O)[C](N)Cc1ccccc1: NCCOC(=O)[C-](N)Cc1ccccc1; 28.4
- [NH]C(Cc1ccccc1)C(=O)OCCN: [NH-]C(Cc1ccccc1)C(=O)OCCN; 34.0
- [NH]CCOC(=O)C(N)Cl: [NH-]CCOC(=O)C(N)Cl; 26.9
- NCCOC(=O)[C](N)Cl: NCCOC(=O)[C-](N)Cl; 35.1
- [NH]CCOC(=O)C(N)F: [NH-]CCOC(=O)C(N)F; 27.4
- NCCOC(=O)[C](N)F: NCCOC(=O)[C-](N)F; 30.3